## Conformers, calculated (isolated molecules, atoms numbered as in the SMILES, hydrogens last, ±0.004 eV)

### ClN1CCC(Cc2ccccc2)CC1

conformer: shape | energy above the lowest (eV)
1: C4-C5-C6-C7 63°; C5-C6-C7-C8 75°; Cl1 on N2 equatorial; C6 on C5 equatorial | 0.000
2: C4-C5-C6-C7 63°; C5-C6-C7-C8 -104°; Cl1 on N2 axial; C6 on C5 equatorial | 0.064
3: C4-C5-C6-C7 -62°; C5-C6-C7-C8 -89°; Cl1 on N2 axial; C6 on C5 equatorial | 0.104
4: C4-C5-C6-C7 -64°; C5-C6-C7-C8 0°; Cl1 on N2 equatorial; C6 on C5 equatorial | 0.229
5: C4-C5-C6-C7 64°; C5-C6-C7-C8 -90°; Cl1 on N2 axial; C6 on C5 axial | 0.258

### ClN1CCCCC1

1: Cl1 on N2 equatorial | 0.000
2: Cl1 on N2 axial | 0.074
3: differs in other angles | 0.299